# Bond dissociation enthalpies of C=CCN=CCC (computed, gas phase, 298.15 K, ±0.4 kcal/mol)

bond: radicals formed, bond dissociation enthalpy (kcal/mol)
C-C: vinyl radical ([CH]=C) + [CH2]N=CCC, 89.0
C-N: allyl radical ([CH2]C=C) + CCC=[N], 60.1
C-C: [CH]=NCC=C + ethyl radical ([CH2]C), 90.0
C-C: [CH2]C=NCC=C + methyl radical ([CH3]), 79.1
C-H: [CH]=CCN=CCC + hydrogen atom ([H]), 111.2
C-H: C=[C]CN=CCC + hydrogen atom ([H]), 108.7
C-H: C=C[CH]N=CCC + hydrogen atom ([H]), 77.3
C-H: C=CCN=[C]CC + hydrogen atom ([H]), 96.8
C-H: C=CCN=C[CH]C + hydrogen atom ([H]), 87.3
C-H: [CH2]CC=NCC=C + hydrogen atom ([H]), 101.7